Bonds broken and formed (computed, isolated molecules, 298.15 K, bond dissociation enthalpies in kcal/mol, ±0.5 kcal/mol)

Nc1nc(Cl)c[nH]1 + Cl → Clc1c[nH]c(Cl)n1 + N
Broken: C-N in Nc1nc(Cl)c[nH]1 111.0, Cl-H in Cl 103.0
Formed: C-Cl in Clc1c[nH]c(Cl)n1 99.0, N-H in N 107.2
ΔH = 214.0 - 206.2 = 7.8 kcal/mol